# Bond strengths, calculated (gas phase, 298.15 K, ±1.8 kJ/mol)

## SC=C=CCS

{"bond": "C-S", "radicals_formed": "[CH2]C=C=CS + [SH] (sulfanyl radical)", "bond_dissociation_enthalpy_kj_per_mol": 256}
{"bond": "C-S", "radicals_formed": "[SH] (sulfanyl radical) + [CH]=C=CCS", "bond_dissociation_enthalpy_kj_per_mol": 265}
{"bond": "C-C", "radicals_formed": "[CH]=C=CS + [CH2]S", "bond_dissociation_enthalpy_kj_per_mol": 290}
{"bond": "S-H", "radicals_formed": "[S]C=C=CCS + [H] (hydrogen atom)", "bond_dissociation_enthalpy_kj_per_mol": 335}
{"bond": "C-H", "radicals_formed": "S[CH]C=C=CS + [H] (hydrogen atom)", "bond_dissociation_enthalpy_kj_per_mol": 349}
{"bond": "C-H", "radicals_formed": "SC=C=[C]CS + [H] (hydrogen atom)", "bond_dissociation_enthalpy_kj_per_mol": 357}
{"bond": "C-H", "radicals_formed": "S[C]=C=CCS + [H] (hydrogen atom)", "bond_dissociation_enthalpy_kj_per_mol": 366}
{"bond": "S-H", "radicals_formed": "[S]CC=C=CS + [H] (hydrogen atom)", "bond_dissociation_enthalpy_kj_per_mol": 366}

## CC#CCC(N)=O

{"bond": "C-C", "radicals_formed": "[CH2]C#CC + N[C]=O", "bond_dissociation_enthalpy_kj_per_mol": 320}
{"bond": "C-H", "radicals_formed": "CC#C[CH]C(N)=O + [H] (hydrogen atom)", "bond_dissociation_enthalpy_kj_per_mol": 359}
{"bond": "C-H", "radicals_formed": "[CH2]C#CCC(N)=O + [H] (hydrogen atom)", "bond_dissociation_enthalpy_kj_per_mol": 382}
{"bond": "C-N", "radicals_formed": "CC#CC[C]=O + [NH2] (amino radical)", "bond_dissociation_enthalpy_kj_per_mol": 423}
{"bond": "N-H", "radicals_formed": "CC#CCC([NH])=O + [H] (hydrogen atom)", "bond_dissociation_enthalpy_kj_per_mol": 479}
{"bond": "C-C", "radicals_formed": "[C]#CC + [CH2]C(N)=O", "bond_dissociation_enthalpy_kj_per_mol": 509}
{"bond": "C-C", "radicals_formed": "[CH3] (methyl radical) + [C]#CCC(N)=O", "bond_dissociation_enthalpy_kj_per_mol": 527}

## COCN(C)C(=O)CS

{"bond": "C-S", "radicals_formed": "[CH2]C(=O)N(C)COC + [SH] (sulfanyl radical)", "bond_dissociation_enthalpy_kj_per_mol": 295}
{"bond": "C-C", "radicals_formed": "COCN(C)[C]=O + [CH2]S", "bond_dissociation_enthalpy_kj_per_mol": 326}
{"bond": "C-O", "radicals_formed": "C[O] (methoxy radical) + [CH2]N(C)C(=O)CS", "bond_dissociation_enthalpy_kj_per_mol": 342}
{"bond": "C-H", "radicals_formed": "COCN(C)C(=O)[CH]S + [H] (hydrogen atom)", "bond_dissociation_enthalpy_kj_per_mol": 352}
{"bond": "C-O", "radicals_formed": "[CH3] (methyl radical) + CN(C[O])C(=O)CS", "bond_dissociation_enthalpy_kj_per_mol": 353}
{"bond": "S-H", "radicals_formed": "COCN(C)C(=O)C[S] + [H] (hydrogen atom)", "bond_dissociation_enthalpy_kj_per_mol": 367}
{"bond": "C-N", "radicals_formed": "[CH2]OC + C[N]C(=O)CS", "bond_dissociation_enthalpy_kj_per_mol": 377}
{"bond": "C-N", "radicals_formed": "COC[N]C(=O)CS + [CH3] (methyl radical)", "bond_dissociation_enthalpy_kj_per_mol": 378}
{"bond": "C-N", "radicals_formed": "C[N]COC + O=[C]CS", "bond_dissociation_enthalpy_kj_per_mol": 385}
{"bond": "C-H", "radicals_formed": "[CH2]N(COC)C(=O)CS + [H] (hydrogen atom)", "bond_dissociation_enthalpy_kj_per_mol": 392}
{"bond": "C-H", "radicals_formed": "CO[CH]N(C)C(=O)CS + [H] (hydrogen atom)", "bond_dissociation_enthalpy_kj_per_mol": 396}
{"bond": "C-H", "radicals_formed": "[CH2]OCN(C)C(=O)CS + [H] (hydrogen atom)", "bond_dissociation_enthalpy_kj_per_mol": 407}